Reaction thermochemistry (computed, isolated molecules, 298.15 K, machine-learned potential, ±0.04 eV)

reaction,reaction enthalpy (eV),ΔG (eV)
NCNC(=O)c1cccc(C(F)(F)F)c1Cl + Cl → NCNC(=O)c1cccc(C(F)(F)F)c1 + ClCl,0.996,0.953
NCNC(=O)c1cccc(C(N)=O)c1Cl + Cl → NCNC(=O)c1cccc(C(N)=O)c1 + ClCl,0.974,0.952
Cc1cccc(C=O)c1 + NCNC=O → NCNC(=O)c1cccc(C=O)c1 + C,-0.368,-0.237